Distorted molecules, computed positions (Å) and forces (eV/Å, ±0.009). Atoms in the order of the SMILES, hydrogens last

# CC(C)(C)[C@H]1C=C1c1ccco1

Energy above the relaxed shape: 8.385 eV

{"atoms": ["C", "C", "C", "C", "C", "C", "C", "C", "C", "C", "C", "O", "H", "H", "H", "H", "H", "H", "H", "H", "H", "H", "H", "H", "H", "H"],
 "positions": [[1.503, -1.819, 0.427], [-0.023, -1.655, -0.205], [-0.272, -2.825, -1.159], [-0.992, -1.471, 0.877], [-0.093, -0.398, -1.216], [-1.376, 0.256, -1.69], [-0.551, 0.985, -0.714], [0.046, 2.072, -0.034], [0.971, 2.437, 0.775], [0.817, 3.658, 1.059], [-0.398, 4.202, 0.739], [-0.858, 3.078, -0.023], [2.042, -1.754, -0.244], [1.539, -0.818, 1.018], [1.416, -2.58, 1.205], [0.677, -2.968, -1.753], [-0.171, -3.811, -0.399], [-1.072, -2.872, -1.474], [-0.879, -0.603, 1.528], [-2.077, -1.612, 0.411], [-0.923, -2.195, 1.468], [0.737, -0.623, -1.9], [-2.204, 0.176, -2.092], [1.938, 1.767, 0.78], [1.487, 4.232, 1.632], [-0.971, 5.033, 0.787]],
 "forces": [[-13.069, 2.752, 11.853], [1.99, 1.505, -1.912], [15.753, -2.479, 9.465], [-3.586, 4.076, -4.535], [0.095, -0.86, 1.5], [11.427, 3.276, 8.28], [-0.824, -4.731, -4.716], [-6.903, -0.295, -2.439], [8.378, -8.978, -0.802], [-0.091, 9.933, 4.649], [2.208, -6.833, -2.48], [-2.937, 2.947, -0.364], [10.079, -0.019, -11.138], [0.437, -1.528, -0.764], [0.794, -0.322, -0.787], [-1.644, 0.288, -0.183], [-0.41, 2.033, -1.905], [-13.774, -0.57, -6.51], [-0.177, 0.47, -0.698], [1.907, 0.948, 1.133], [0.557, -6.395, 5.084], [-0.164, 0.985, -0.37], [-7.705, -0.579, -3.834], [-1.884, 1.69, 0.718], [0.955, 0.465, 0.628], [-1.41, 2.219, 0.132]]}

# COC/C=N/C(=O)Cc1ccc(OC)cc1

Energy above the relaxed shape: 0.608 eV

{"atoms": ["C", "O", "C", "C", "N", "C", "O", "C", "C", "C", "C", "C", "O", "C", "C", "C", "H", "H", "H", "H", "H", "H", "H", "H", "H", "H", "H", "H", "H", "H", "H"],
 "positions": [[1.612, -1.819, 0.852], [1.054, -2.36, 2.086], [0.591, -1.424, 3.031], [-0.626, -0.702, 2.536], [-0.749, 0.557, 2.648], [-1.943, 1.137, 2.171], [-3.027, 0.885, 2.637], [-1.712, 2.147, 1.065], [-0.896, 1.565, -0.059], [0.462, 1.861, -0.201], [1.22, 1.288, -1.207], [0.631, 0.389, -2.099], [1.455, -0.129, -3.047], [0.884, -1.046, -3.959], [-0.72, 0.079, -1.975], [-1.469, 0.672, -0.957], [2.365, -1.024, 1.189], [1.964, -2.507, 0.289], [0.789, -1.178, 0.387], [0.33, -1.992, 3.924], [1.362, -0.691, 3.286], [-1.394, -1.319, 2.061], [-1.189, 2.999, 1.501], [-2.691, 2.479, 0.724], [0.931, 2.547, 0.492], [2.269, 1.52, -1.321], [0.082, -0.583, -4.536], [0.5, -1.927, -3.444], [1.686, -1.34, -4.629], [-1.201, -0.607, -2.654], [-2.519, 0.426, -0.869]],
 "forces": [[-3.559, 7.703, 5.701], [0.414, -0.873, -0.742], [0.256, 0.189, -0.561], [0.022, 0.023, -0.004], [-0.012, -0.017, 0.002], [0.021, 0.004, -0.011], [-0.019, -0.003, 0.006], [-0.01, -0.008, -0.009], [0.017, 0.016, 0.006], [0.001, -0.009, -0.006], [-0.03, -0.011, -0.011], [-0.004, 0.037, 0.014], [0.003, 0.0, 0.013], [0.034, -0.006, -0.042], [0.01, 0.015, 0.009], [0.025, -0.021, -0.019], [-0.44, -1.219, -0.79], [2.251, -4.716, -3.532], [1.048, -1.062, -0.041], [0.027, -0.066, -0.029], [0.0, 0.028, 0.019], [-0.005, -0.001, -0.005], [0.001, 0.005, 0.002], [0.004, 0.003, 0.002], [0.001, 0.005, 0.003], [0.005, -0.004, -0.004], [-0.005, 0.004, 0.002], [-0.015, -0.016, 0.01], [-0.014, 0.005, 0.014], [-0.004, -0.005, -0.001], [-0.02, -0.002, 0.004]]}

# C=C[C@H](O/C=C/[SiH3])P(C)C

Energy above the relaxed shape: 0.154 eV

{"atoms": ["C", "C", "C", "O", "C", "C", "Si", "P", "C", "C", "H", "H", "H", "H", "H", "H", "H", "H", "H", "H", "H", "H", "H", "H", "H"],
 "positions": [[2.044, 0.996, 1.132], [1.774, -0.248, 0.74], [0.431, -0.731, 0.291], [-0.51, 0.324, 0.123], [-0.465, 1.033, -1.031], [0.42, 0.95, -2.032], [0.233, 2.031, -3.512], [-0.222, -1.977, 1.517], [-0.72, -0.839, 2.864], [-1.857, -2.296, 0.75], [1.345, 1.703, 1.116], [3.033, 1.267, 1.467], [2.547, -1.008, 0.765], [0.531, -1.277, -0.655], [-1.295, 1.73, -1.054], [1.256, 0.265, -1.95], [-0.951, 2.891, -3.31], [0.046, 1.239, -4.746], [1.422, 2.884, -3.712], [-1.384, -0.055, 2.505], [0.168, -0.386, 3.303], [-1.224, -1.418, 3.636], [-2.446, -2.91, 1.429], [-2.392, -1.37, 0.543], [-1.725, -2.854, -0.176]],
 "forces": [[2.594, -2.666, 0.049], [0.095, -0.063, 0.01], [0.024, -0.007, 0.015], [0.005, 0.022, -0.004], [-0.032, 0.013, 0.028], [0.031, -0.01, -0.019], [-0.022, -0.004, 0.005], [0.009, -0.002, -0.009], [0.033, -0.002, 0.008], [0.017, -0.019, -0.009], [-2.723, 2.778, -0.06], [0.035, -0.052, -0.004], [-0.019, -0.015, -0.008], [-0.008, 0.009, 0.003], [0.007, -0.007, -0.001], [-0.012, 0.009, 0.0], [0.004, -0.005, -0.004], [0.003, -0.003, -0.003], [0.015, 0.007, 0.0], [-0.008, 0.011, -0.004], [-0.019, -0.01, -0.005], [-0.005, 0.002, 0.002], [-0.008, -0.001, 0.002], [-0.011, 0.007, -0.002], [-0.004, 0.01, 0.01]]}

# O=C1NC(=O)[C@@H](C(F)(F)F)[C@H]1C(F)(F)F

Energy above the relaxed shape: 0.256 eV

{"atoms": ["O", "C", "N", "C", "O", "C", "C", "F", "F", "F", "C", "C", "F", "F", "F", "H", "H", "H"],
 "positions": [[2.539, 0.561, 0.806], [1.581, -0.055, 0.408], [1.318, -1.363, 0.638], [0.111, -1.796, 0.115], [-0.282, -2.961, 0.144], [-0.609, -0.61, -0.443], [-1.691, -0.219, 0.585], [-1.18, 0.081, 1.757], [-2.55, -1.218, 0.722], [-2.374, 0.828, 0.185], [0.551, 0.414, -0.615], [0.256, 1.943, -0.605], [1.361, 2.566, -0.959], [-0.726, 2.202, -1.469], [-0.128, 2.308, 0.568], [1.949, -1.958, 1.186], [-1.111, -0.871, -1.398], [0.985, 0.201, -1.599]],
 "forces": [[-0.407, -0.178, 0.111], [1.104, 1.348, -0.56], [-0.021, -1.211, 0.632], [-0.139, -3.036, 0.423], [0.649, 2.062, -0.1], [-0.381, 0.815, -0.48], [0.106, -0.357, -1.072], [0.484, -0.154, 0.878], [-0.122, -0.316, 0.236], [-0.542, 0.729, -0.452], [-0.702, 0.282, -0.342], [0.325, -2.935, -0.826], [0.038, 0.698, -0.189], [0.18, 0.409, -0.347], [-0.309, 1.159, 1.594], [-0.558, 0.362, -0.421], [0.249, 0.209, 0.747], [0.048, 0.114, 0.168]]}

# C=C(C)[C@H]1C=C(c2ccc(F)cc2)C1

Energy above the relaxed shape: 1.721 eV

{"atoms": ["C", "C", "C", "C", "C", "C", "C", "C", "C", "C", "F", "C", "C", "C", "H", "H", "H", "H", "H", "H", "H", "H", "H", "H", "H", "H", "H"],
 "positions": [[-0.927, 0.364, -3.268], [-0.997, -0.872, -2.629], [-1.944, -1.894, -3.064], [-0.065, -1.197, -1.554], [0.924, -0.18, -1.02], [0.439, -0.192, 0.195], [0.813, 0.539, 1.415], [1.979, 1.321, 1.496], [2.272, 1.942, 2.662], [1.402, 1.874, 3.77], [1.634, 2.487, 4.937], [0.233, 1.147, 3.701], [-0.026, 0.435, 2.595], [-0.649, -1.14, -0.108], [-0.286, 1.14, -2.93], [-1.648, 0.633, -4.18], [-2.644, -2.1, -2.178], [-1.518, -2.755, -3.498], [-2.701, -1.481, -3.808], [0.393, -2.254, -1.773], [1.777, 0.236, -1.588], [2.54, 1.475, 0.742], [3.113, 2.553, 2.804], [-0.387, 1.049, 4.528], [-1.063, -0.142, 2.475], [-0.69, -2.099, 0.425], [-1.742, -0.745, -0.127]],
 "forces": [[-2.331, -1.914, -1.017], [0.706, 3.589, -2.402], [-3.745, 1.141, 0.539], [1.124, -2.104, 0.502], [1.43, -0.502, -3.341], [0.145, 1.449, 2.543], [-0.931, -0.613, 1.193], [-4.869, -1.807, 4.187], [-0.836, 0.867, 2.807], [-0.021, -0.455, -0.837], [0.603, 0.31, -0.228], [1.144, 0.311, 0.478], [-1.98, -1.748, -4.138], [-2.999, -0.681, 0.023], [0.536, 0.407, 0.178], [1.634, -0.742, 2.21], [1.142, -0.47, -1.026], [0.52, -1.19, -0.06], [1.19, -0.337, 0.635], [-0.609, 1.788, 0.408], [-0.525, 0.101, 0.778], [3.912, 0.742, -5.351], [1.144, 0.636, -0.139], [-0.972, 0.149, 1.429], [2.552, 1.148, 0.388], [0.245, 0.245, 0.016], [1.788, -0.322, 0.224]]}

# C#CC(=N)C[SiH3]

Energy above the relaxed shape: 8.435 eV

{"atoms": ["C", "C", "C", "N", "C", "Si", "H", "H", "H", "H", "H", "H", "H"],
 "positions": [[2.082, 1.733, 0.626], [1.169, 0.968, -0.183], [0.428, 0.019, -0.91], [1.025, -0.824, -1.762], [-0.942, -0.199, -0.383], [-1.334, -0.971, 1.021], [2.853, 2.579, 1.033], [1.718, -0.717, -1.924], [-1.397, 1.028, -0.265], [-1.554, -0.374, -1.38], [-2.604, -0.957, 1.43], [-0.474, -0.567, 2.248], [-0.835, -2.192, 0.953]],
 "forces": [[-4.717, -3.47, -5.093], [8.123, 7.071, 6.291], [2.443, -3.274, -0.786], [-37.428, -3.838, 9.581], [-1.899, 7.522, -8.573], [2.012, -0.235, 5.919], [-2.496, -2.608, -1.228], [35.009, 6.081, -7.689], [1.278, -3.145, 0.044], [0.774, -0.582, 2.148], [-3.485, 0.212, 0.689], [-0.64, 0.411, -0.882], [1.024, -4.146, -0.423]]}

# N[C@H](C(=O)O)C(=O)NCS

Energy above the relaxed shape: 6.733 eV

{"atoms": ["N", "C", "C", "O", "O", "C", "O", "N", "C", "S", "H", "H", "H", "H", "H", "H", "H", "H"],
 "positions": [[0.603, 2.167, 0.801], [1.068, 0.931, 0.249], [1.518, 0.696, -1.054], [1.944, -0.298, -1.457], [1.701, 1.939, -1.645], [-0.105, -0.102, 0.626], [-1.371, 0.476, 1.129], [0.08, -1.35, 0.181], [-1.38, -2.14, 0.027], [-2.456, -1.945, -1.055], [1.138, 2.497, 1.414], [-0.374, 2.175, 0.941], [1.712, 0.287, 0.937], [1.132, 2.489, -1.091], [0.675, -1.425, -0.392], [-1.749, -2.11, 1.226], [-0.888, -3.093, 0.155], [-3.04, -0.784, -0.507]],
 "forces": [[-2.623, -2.707, -7.894], [-3.827, -3.318, 7.425], [1.406, 6.055, -1.532], [1.122, -3.818, -2.099], [-0.502, -1.637, -0.738], [-5.806, 3.214, -0.069], [6.777, -3.637, -2.453], [-14.287, 2.612, 10.671], [7.476, -1.72, 10.9], [-5.789, 2.72, -5.309], [4.942, 3.489, 6.191], [-0.943, -0.285, 0.622], [0.505, 1.633, -0.617], [0.134, 0.768, 0.135], [10.669, -1.908, -10.288], [0.797, 0.599, -3.228], [-0.605, -0.897, -1.076], [0.553, -1.165, -0.64]]}

# C#CC/C=C/[C@H]1C[C@H]1c1cccs1

Energy above the relaxed shape: 0.155 eV

{"atoms": ["C", "C", "C", "C", "C", "C", "C", "C", "C", "C", "C", "C", "S", "H", "H", "H", "H", "H", "H", "H", "H", "H", "H", "H", "H"],
 "positions": [[2.974, 0.985, -1.676], [3.063, 0.12, -0.843], [3.151, -0.928, 0.17], [1.923, -1.062, 1.033], [0.839, -0.291, 0.95], [-0.338, -0.449, 1.82], [-1.115, 0.773, 2.24], [-1.734, -0.198, 1.277], [-1.936, 0.169, -0.143], [-1.601, -0.545, -1.261], [-1.988, 0.097, -2.469], [-2.613, 1.291, -2.247], [-2.73, 1.636, -0.575], [2.904, 1.746, -2.414], [3.349, -1.882, -0.325], [4.02, -0.736, 0.804], [1.963, -1.856, 1.771], [0.806, 0.499, 0.209], [-0.269, -1.247, 2.547], [-0.779, 1.717, 1.836], [-1.471, 0.808, 3.166], [-2.499, -0.841, 1.692], [-1.08, -1.488, -1.213], [-1.804, -0.304, -3.454], [-3.003, 1.984, -2.973]],
 "forces": [[0.002, 0.034, -0.033], [0.0, -0.028, 0.023], [0.0, -0.018, 0.0], [0.002, 0.007, 0.001], [0.0, -0.019, 0.007], [0.017, 0.005, -0.043], [1.354, -0.107, -3.518], [0.003, -0.001, -0.034], [-0.006, -0.002, 0.028], [-0.003, 0.008, -0.015], [-0.01, 0.033, -0.002], [0.004, -0.024, 0.009], [0.015, -0.009, -0.009], [-0.004, -0.011, 0.012], [0.0, 0.013, 0.0], [0.006, 0.001, -0.001], [-0.002, 0.007, -0.01], [-0.002, 0.004, -0.002], [-0.001, 0.01, 0.01], [0.021, -0.013, -0.059], [-1.405, 0.116, 3.644], [0.005, 0.01, 0.002], [0.008, -0.015, 0.003], [-0.001, -0.003, -0.005], [0.002, 0.002, -0.005]]}